## Conformers (computed, gas phase, atoms numbered as in the SMILES, hydrogens last, from a machine-learned potential, ±0.4 kJ/mol)

### COC/N=C\CN(C)C

conformer: shape | ΔE (kJ/mol)
1: C1-O2-C3-N4 -66°; O2-C3-N4-C5 -175°; N4-C5-C6-N7 161°; C5-C6-N7-C8 168° | 0.00
2: C1-O2-C3-N4 65°; O2-C3-N4-C5 173°; N4-C5-C6-N7 164°; C5-C6-N7-C8 168° | 0.18
3: C1-O2-C3-N4 67°; O2-C3-N4-C5 155°; N4-C5-C6-N7 57°; C5-C6-N7-C8 -174° | 2.55
4: C1-O2-C3-N4 -68°; O2-C3-N4-C5 -67°; N4-C5-C6-N7 133°; C5-C6-N7-C8 168° | 6.10

### CC(C)(C)/N=C/C=C/[N+](=O)[O-]

1: C1-C2-N5-C6 -180°; N5-C6-C7-C8 180°; C7-C8-N9-O10 0° | 0.00
2: C1-C2-N5-C6 -180°; N5-C6-C7-C8 0°; C7-C8-N9-O10 -180° | 7.82

### CC(C)(C)/N=C\C=C/[N+](=O)[O-]

1: C1-C2-N5-C6 -168°; N5-C6-C7-C8 159°; C7-C8-N9-O10 -20° | 0.00
2: C1-C2-N5-C6 76°; N5-C6-C7-C8 155°; C7-C8-N9-O10 -18° | 0.01

### CP(C)/C=C/[C@@H]([SiH3])C=O

1: C1-P2-C4-C5 -119°; C4-C5-C6-Si7 92°; C5-C6-C8-O9 -21° | 0.00
2: C1-P2-C4-C5 17°; C4-C5-C6-Si7 86°; C5-C6-C8-O9 -21° | 0.48
3: C1-P2-C4-C5 127°; C4-C5-C6-Si7 97°; C5-C6-C8-O9 150° | 1.42
4: C1-P2-C4-C5 128°; C4-C5-C6-Si7 -77°; C5-C6-C8-O9 -25° | 3.52

### O=C(/C=C(/O)OC(F)(F)F)CC1CC1

1: O1-C2-C3-C4 173°; C3-C4-O5-H16 -9°; C3-C4-O6-C7 141°; C4-O6-C7-F8 79°; O1-C2-C11-C12 104° | 0.00
2: O1-C2-C3-C4 -7°; C3-C4-O5-H16 175°; C3-C4-O6-C7 101°; C4-O6-C7-F8 -46°; O1-C2-C11-C12 6° | 3.04
3: O1-C2-C3-C4 176°; C3-C4-O5-H16 161°; C3-C4-O6-C7 121°; C4-O6-C7-F8 -165°; O1-C2-C11-C12 6° | 3.06
4: O1-C2-C3-C4 -3°; C3-C4-O5-H16 178°; C3-C4-O6-C7 99°; C4-O6-C7-F8 -47°; O1-C2-C11-C12 -8° | 3.13
5: O1-C2-C3-C4 -179°; C3-C4-O5-H16 0°; C3-C4-O6-C7 -179°; C4-O6-C7-F8 179°; O1-C2-C11-C12 -4° | 3.55

### O=C(/C=C(\O)OC(F)(F)F)CC1CC1

1: O1-C2-C3-C4 0°; C3-C4-O5-H16 0°; C3-C4-O6-C7 -1°; C4-O6-C7-F8 61°; O1-C2-C11-C12 -158°; hydrogen bond O5-H···O1 1.51 Å | 0.00
2: O1-C2-C3-C4 0°; C3-C4-O5-H16 0°; C3-C4-O6-C7 2°; C4-O6-C7-F8 180°; O1-C2-C11-C12 83°; hydrogen bond O5-H···O1 1.53 Å | 0.74